## Reaction energies, computed (gas phase, 298.15 K, machine-learned potential, ±3 kJ/mol)

{"reaction": "C#CCOC(=O)NCBr + C (methane) -> C#C (acetylene) + CCOC(=O)NCBr", "type": "exchange of groups with methane", "heat_of_reaction_kj_per_mol": 8, "delta_g_kj_per_mol": 8, "log10_k": -1.3}
{"reaction": "C#CCOC(=O)NCBr + [H][H] (hydrogen) -> C=CCOC(=O)NCBr", "type": "hydrogenation of the C#C bond to C=C", "heat_of_reaction_kj_per_mol": -177, "delta_g_kj_per_mol": -140, "log10_k": 24.5}
{"reaction": "C#CCOC(=O)NCBr + O (water) -> C#CCOC(=O)O + NCBr", "type": "hydrolysis of the C(=O)-N bond", "heat_of_reaction_kj_per_mol": 20, "delta_g_kj_per_mol": 14, "log10_k": -2.4}
{"reaction": "C#CCOC(=O)NCBr + C (methane) -> C#CC (propyne) + COC(=O)NCBr", "type": "exchange of groups with methane", "heat_of_reaction_kj_per_mol": -1, "delta_g_kj_per_mol": -7, "log10_k": 1.3}
{"reaction": "C#CCOC(=O)NCBr + O (water) -> C#CCO (hydroxymethylacetylene) + O=C(O)NCBr", "type": "hydrolysis of the C(=O)-O bond", "heat_of_reaction_kj_per_mol": 11, "delta_g_kj_per_mol": 4, "log10_k": -0.7}
{"reaction": "C#CCOC(=O)NCBr + ClCl (chlorine) -> C#CC(Cl)OC(=O)NCBr + Cl (hydrogen chloride)", "type": "chlorination of a saturated carbon", "heat_of_reaction_kj_per_mol": -106, "delta_g_kj_per_mol": -102, "log10_k": 17.9}
{"reaction": "C#CCOC(=O)NCBr + ClCl (chlorine) -> C#CCOC(=O)NC(Cl)Br + Cl (hydrogen chloride)", "type": "chlorination of a saturated carbon", "heat_of_reaction_kj_per_mol": -103, "delta_g_kj_per_mol": -101, "log10_k": 17.7}
{"reaction": "C#CCOC(=O)NCBr + Cl (hydrogen chloride) -> C#CCOC(=O)NCCl + Br (hydrogen bromide)", "type": "exchange of bromine for chlorine", "heat_of_reaction_kj_per_mol": 9, "delta_g_kj_per_mol": 8, "log10_k": -1.4}